**Acidities, calculated (gas phase, 298.15 K, ±0.6 kcal/mol)**

O=C(O)CC(=O)c1cccc(Br)c1:

{"ion_formed": "O=C(O)[CH-]C(=O)c1cccc(Br)c1", "atom": "C", "deprotonation_enthalpy_kcal_per_mol": 322.5}
{"ion_formed": "O=C([O-])CC(=O)c1cccc(Br)c1", "atom": "O", "deprotonation_enthalpy_kcal_per_mol": 331.1}

SC1C=CC=C1:

{"ion_formed": "[S-]C1C=CC=C1", "atom": "S", "deprotonation_enthalpy_kcal_per_mol": 349.5}

CSC1CCN(NC(C)=O)C1:

{"ion_formed": "CSC1CCN([N-]C(C)=O)C1", "atom": "N", "deprotonation_enthalpy_kcal_per_mol": 349.0}
{"ion_formed": "[CH2-]C(=O)NN1CCC(SC)C1", "atom": "C", "deprotonation_enthalpy_kcal_per_mol": 368.5}

O=CCNS(=O)(=O)CO:

{"ion_formed": "O=C[CH-]NS(=O)(=O)CO", "atom": "C", "deprotonation_enthalpy_kcal_per_mol": 328.9}
{"ion_formed": "O=CC[N-]S(=O)(=O)CO", "atom": "N", "deprotonation_enthalpy_kcal_per_mol": 336.3}
{"ion_formed": "O=CCNS(=O)(=O)C[O-]", "atom": "O", "deprotonation_enthalpy_kcal_per_mol": 342.7}
{"ion_formed": "O=CCNS(=O)(=O)[CH-]O", "atom": "C", "deprotonation_enthalpy_kcal_per_mol": 364.6}

Cc1ccc(CC(=O)C=C(O)C#N)cc1:

{"ion_formed": "Cc1ccc(CC(=O)C=C([O-])C#N)cc1", "atom": "O", "deprotonation_enthalpy_kcal_per_mol": 328.2}

CC(C)(C)C(C)(C)CS(C)(=O)=O:

{"ion_formed": "CC(C)(C)C(C)(C)[CH-]S(C)(=O)=O", "atom": "C", "deprotonation_enthalpy_kcal_per_mol": 364.9}
{"ion_formed": "[CH2-]S(=O)(=O)CC(C)(C)C(C)(C)C", "atom": "C", "deprotonation_enthalpy_kcal_per_mol": 365.7}

O=C(O)Oc1nnn(CCOC(CSc2ncco2)C(=O)O)n1:

{"ion_formed": "O=C([O-])Oc1nnn(CCOC(CSc2ncco2)C(=O)O)n1", "atom": "O", "deprotonation_enthalpy_kcal_per_mol": 309.3}
{"ion_formed": "O=C(O)Oc1nnn(CCOC(CSc2ncco2)C(=O)[O-])n1", "atom": "O", "deprotonation_enthalpy_kcal_per_mol": 329.7}
{"ion_formed": "O=C(O)Oc1nnn(CCO[C-](CSc2ncco2)C(=O)O)n1", "atom": "C", "deprotonation_enthalpy_kcal_per_mol": 349.9}

C#CCC(C(N)=O)c1ccccc1:

{"ion_formed": "C#CCC(C([NH-])=O)c1ccccc1", "atom": "N", "deprotonation_enthalpy_kcal_per_mol": 352.6}
{"ion_formed": "C#CC[C-](C(N)=O)c1ccccc1", "atom": "C", "deprotonation_enthalpy_kcal_per_mol": 358.4}
{"ion_formed": "[C-]#CCC(C(N)=O)c1ccccc1", "atom": "C", "deprotonation_enthalpy_kcal_per_mol": 365.2}